**Computed conformers (isolated molecules, atoms numbered as in the SMILES, hydrogens last, from a machine-learned potential, ±0.1 kcal/mol)**

**CC[C@H](Br)Cc1cccs1**

| conformer | shape | energy above the lowest (kcal/mol) |
| --- | --- | --- |
| 1 | C1-C2-C3-Br4 66°; C2-C3-C5-C6 -58°; C3-C5-C6-C7 112° | 0.00 |
| 2 | C1-C2-C3-Br4 -65°; C2-C3-C5-C6 -67°; C3-C5-C6-C7 -70° | 0.10 |
| 3 | C1-C2-C3-Br4 -65°; C2-C3-C5-C6 -175°; C3-C5-C6-C7 -108° | 0.35 |
| 4 | C1-C2-C3-Br4 -64°; C2-C3-C5-C6 49°; C3-C5-C6-C7 -107° | 0.78 |
| 5 | C1-C2-C3-Br4 -171°; C2-C3-C5-C6 54°; C3-C5-C6-C7 83° | 0.80 |

**CC[C@H](Br)OC(F)(F)F**

| conformer | shape | energy above the lowest (kcal/mol) |
| --- | --- | --- |
| 1 | C1-C2-C3-Br4 -175°; C2-C3-O5-C6 -144°; C3-O5-C6-F7 64° | 0.00 |
| 2 | C1-C2-C3-Br4 -63°; C2-C3-O5-C6 -142°; C3-O5-C6-F7 -58° | 0.26 |
| 3 | C1-C2-C3-Br4 65°; C2-C3-O5-C6 -144°; C3-O5-C6-F7 -59° | 0.34 |
| 4 | C1-C2-C3-Br4 -65°; C2-C3-O5-C6 42°; C3-O5-C6-F7 44° | 2.76 |
| 5 | C1-C2-C3-Br4 -167°; C2-C3-O5-C6 48°; C3-O5-C6-F7 163° | 3.31 |

15
CC[C@H](Br)OC(F)(F)F conformer 1, 0.00 kcal/mol
C -0.65 1.02 1.46
C 0.76 0.75 0.94
C 0.78 -0.38 -0.06
Br 2.61 -0.80 -0.56
O 0.05 0.03 -1.20
C -0.68 -0.92 -1.82
F -1.65 -1.40 -1.03
F -1.24 -0.38 -2.88
F 0.05 -1.97 -2.20
H -1.31 1.31 0.65
H -0.63 1.82 2.19
H -1.06 0.13 1.94
H 1.43 0.47 1.76
H 1.18 1.63 0.46
H 0.37 -1.31 0.34

15
CC[C@H](Br)OC(F)(F)F conformer 2, 0.26 kcal/mol
C 1.66 -0.02 1.59
C 0.64 0.69 0.71
C 0.07 -0.19 -0.38
Br 1.46 -0.76 -1.62
O -0.90 0.56 -1.07
C -2.00 -0.12 -1.46
F -1.72 -1.16 -2.24
F -2.69 -0.59 -0.42
F -2.78 0.72 -2.12
H 1.97 0.63 2.40
H 2.54 -0.30 1.02
H 1.24 -0.92 2.03
H -0.21 1.01 1.31
H 1.07 1.57 0.24
H -0.35 -1.11 0.01

15
CC[C@H](Br)OC(F)(F)F conformer 3, 0.34 kcal/mol
C 1.89 0.52 0.67
C 0.48 0.30 1.20
C -0.39 -0.54 0.31
Br 0.29 -2.37 0.17
O -0.43 0.05 -0.97
C -1.61 -0.02 -1.63
F -2.01 -1.27 -1.84
F -2.59 0.60 -0.96
F -1.45 0.58 -2.79
H 2.44 1.17 1.35
H 1.87 0.99 -0.31
H 2.43 -0.42 0.59
H 0.51 -0.18 2.18
H -0.03 1.25 1.32
H -1.40 -0.66 0.71

15
CC[C@H](Br)OC(F)(F)F conformer 4, 2.76 kcal/mol
C -1.42 0.15 -1.62
C -0.71 -0.16 -0.31
C 0.49 0.73 -0.10
Br 1.88 0.40 -1.45
O 1.07 0.70 1.19
C 1.22 -0.47 1.85
F 1.71 -1.44 1.08
F 2.06 -0.25 2.84
F 0.08 -0.91 2.37
H -1.72 1.20 -1.66
H -2.33 -0.45 -1.71
H -0.79 -0.06 -2.48
H -0.41 -1.21 -0.29
H -1.38 0.01 0.53
H 0.24 1.77 -0.24

**CC[C@H](Br)P(C)C**

| conformer | shape | energy above the lowest (kcal/mol) |
| --- | --- | --- |
| 1 | C1-C2-C3-Br4 -65°; C2-C3-P5-C6 72° | 0.00 |
| 2 | C1-C2-C3-Br4 -168°; C2-C3-P5-C6 74° | 0.64 |
| 3 | C1-C2-C3-Br4 -65°; C2-C3-P5-C6 -172° | 1.04 |
| 4 | C1-C2-C3-Br4 67°; C2-C3-P5-C6 -66° | 1.42 |
| 5 | C1-C2-C3-Br4 -67°; C2-C3-P5-C6 -56° | 2.33 |

19
CC[C@H](Br)P(C)C conformer 1, 0.00 kcal/mol
C 1.27 2.25 1.34
C 1.20 0.99 0.48
C -0.21 0.61 0.05
Br -1.27 0.13 1.64
P -0.20 -0.66 -1.29
C 0.33 -2.16 -0.38
C -1.99 -1.00 -1.48
H 0.84 3.10 0.81
H 0.72 2.12 2.27
H 2.31 2.49 1.58
H 1.78 1.14 -0.44
H 1.66 0.15 1.00
H -0.73 1.48 -0.35
H 1.37 -2.07 -0.08
H 0.25 -3.01 -1.06
H -0.29 -2.34 0.50
H -2.49 -0.11 -1.84
H -2.11 -1.79 -2.22
H -2.44 -1.31 -0.54

19
CC[C@H](Br)P(C)C conformer 2, 0.64 kcal/mol
C -0.41 -0.07 2.56
C 0.78 -0.02 1.61
C 0.49 -0.71 0.28
Br 2.21 -0.92 -0.69
P -0.85 0.10 -0.70
C -0.01 1.61 -1.31
C -0.84 -0.92 -2.22
H -1.27 0.46 2.16
H -0.71 -1.10 2.75
H -0.15 0.39 3.51
H 1.07 1.02 1.42
H 1.64 -0.50 2.07
H 0.18 -1.74 0.46
H 0.18 2.29 -0.49
H -0.68 2.11 -2.01
H 0.93 1.38 -1.82
H -1.17 -1.93 -1.98
H -1.55 -0.49 -2.92
H 0.15 -0.96 -2.68

19
CC[C@H](Br)P(C)C conformer 3, 1.04 kcal/mol
C -0.71 -2.01 1.86
C -0.88 -1.27 0.53
C -0.33 0.15 0.54
Br -1.36 1.25 1.80
P -0.41 0.97 -1.11
C 0.55 2.49 -0.74
C 0.92 0.01 -1.94
H 0.34 -2.06 2.14
H -1.25 -1.50 2.65
H -1.09 -3.02 1.78
H -0.34 -1.82 -0.25
H -1.93 -1.24 0.24
H 0.69 0.17 0.94
H -0.04 3.16 -0.13
H 0.79 2.98 -1.68
H 1.48 2.26 -0.22
H 0.57 -0.98 -2.22
H 1.19 0.54 -2.86
H 1.81 -0.08 -1.32

19
CC[C@H](Br)P(C)C conformer 4, 1.42 kcal/mol
C -1.19 -0.23 -2.21
C -0.92 0.87 -1.19
C 0.39 0.73 -0.42
Br 1.91 0.97 -1.64
P 0.62 -0.89 0.45
C -0.75 -0.71 1.66
C 2.02 -0.42 1.54
H -2.13 -0.05 -2.72
H -1.24 -1.21 -1.73
H -0.39 -0.27 -2.95
H -0.92 1.84 -1.68
H -1.72 0.89 -0.45
H 0.50 1.55 0.29
H -1.71 -0.87 1.18
H -0.63 -1.47 2.43
H -0.75 0.27 2.14
H 2.93 -0.33 0.96
H 1.83 0.53 2.05
H 2.16 -1.20 2.29

**CCC[C@H](Br)C(=O)OC**

| conformer | shape | energy above the lowest (kcal/mol) |
| --- | --- | --- |
| 1 | C1-C2-C3-C4 180°; C2-C3-C4-Br5 -175°; C3-C4-C6-O7 31°; C4-C6-O8-C9 -177° | 0.00 |
| 2 | C1-C2-C3-C4 -179°; C2-C3-C4-Br5 -67°; C3-C4-C6-O7 25°; C4-C6-O8-C9 -177° | 0.41 |
| 3 | C1-C2-C3-C4 180°; C2-C3-C4-Br5 -178°; C3-C4-C6-O7 -132°; C4-C6-O8-C9 178° | 0.49 |
| 4 | C1-C2-C3-C4 -59°; C2-C3-C4-Br5 -61°; C3-C4-C6-O7 24°; C4-C6-O8-C9 -177° | 0.52 |
| 5 | C1-C2-C3-C4 59°; C2-C3-C4-Br5 -178°; C3-C4-C6-O7 30°; C4-C6-O8-C9 -177° | 0.58 |

**CCC[C@H](Br)C(C)(C)C**

| conformer | shape | energy above the lowest (kcal/mol) |
| --- | --- | --- |
| 1 | C1-C2-C3-C4 -179°; C2-C3-C4-Br5 -67°; C3-C4-C6-C7 178° | 0.00 |
| 2 | C1-C2-C3-C4 -56°; C2-C3-C4-Br5 -60°; C3-C4-C6-C7 59° | 0.22 |
| 3 | C1-C2-C3-C4 -168°; C2-C3-C4-Br5 68°; C3-C4-C6-C7 -164° | 2.06 |
| 4 | C1-C2-C3-C4 -179°; C2-C3-C4-Br5 -133°; C3-C4-C6-C7 -173° | 2.45 |

**CCC[C@H](Br)CCl**

| conformer | shape | energy above the lowest (kcal/mol) |
| --- | --- | --- |
| 1 | C1-C2-C3-C4 -179°; C2-C3-C4-Br5 -67°; C3-C4-C6-Cl7 -67° | 0.00 |
| 2 | C1-C2-C3-C4 -176°; C2-C3-C4-Br5 69°; C3-C4-C6-Cl7 -61° | 0.22 |
| 3 | C1-C2-C3-C4 -179°; C2-C3-C4-Br5 -67°; C3-C4-C6-Cl7 56° | 1.70 |
| 4 | C1-C2-C3-C4 -178°; C2-C3-C4-Br5 -65°; C3-C4-C6-Cl7 -172° | 1.72 |
| 5 | C1-C2-C3-C4 -58°; C2-C3-C4-Br5 -60°; C3-C4-C6-Cl7 57° | 1.84 |

17
CCC[C@H](Br)CCl conformer 1, 0.00 kcal/mol
C -1.38 0.04 2.15
C -0.55 0.72 1.07
C -0.11 -0.27 0.00
C 0.74 0.34 -1.09
Br -0.34 1.58 -2.17
C 1.31 -0.66 -2.08
Cl 2.52 -1.70 -1.27
H -0.81 -0.76 2.63
H -1.68 0.74 2.93
H -2.28 -0.40 1.73
H -1.14 1.52 0.61
H 0.33 1.19 1.51
H 0.50 -1.05 0.47
H -0.97 -0.76 -0.45
H 1.53 0.96 -0.69
H 0.53 -1.31 -2.47
H 1.82 -0.16 -2.89

17
CCC[C@H](Br)CCl conformer 2, 0.22 kcal/mol
C -1.49 -1.71 -0.82
C -0.94 -0.44 -0.18
C 0.55 -0.56 0.09
C 1.18 0.62 0.81
Br 0.55 0.69 2.67
C 0.87 1.98 0.23
Cl 1.48 2.08 -1.45
H -1.35 -2.57 -0.16
H -0.98 -1.93 -1.76
H -2.55 -1.62 -1.03
H -1.47 -0.24 0.75
H -1.13 0.40 -0.85
H 1.08 -0.66 -0.86
H 0.76 -1.46 0.66
H 2.25 0.49 0.90
H -0.19 2.18 0.20
H 1.37 2.77 0.79

17
CCC[C@H](Br)CCl conformer 3, 1.70 kcal/mol
C 0.90 1.89 -1.46
C 0.04 0.66 -1.24
C 0.16 0.14 0.18
C -0.66 -1.11 0.46
Br -2.57 -0.71 0.37
C -0.34 -1.78 1.78
Cl -0.51 -0.70 3.18
H 1.95 1.68 -1.27
H 0.81 2.26 -2.48
H 0.59 2.70 -0.79
H -1.00 0.88 -1.46
H 0.34 -0.13 -1.94
H 1.21 -0.12 0.39
H -0.12 0.92 0.89
H -0.51 -1.85 -0.33
H -0.99 -2.63 1.95
H 0.70 -2.11 1.77

17
CCC[C@H](Br)CCl conformer 4, 1.72 kcal/mol
C 0.38 -1.50 -2.06
C -0.06 -1.27 -0.62
C 0.08 0.19 -0.22
C -0.29 0.49 1.22
Br -2.20 0.17 1.50
C 0.03 1.92 1.58
Cl -0.17 2.26 3.31
H 1.41 -1.20 -2.22
H -0.24 -0.93 -2.75
H 0.29 -2.55 -2.33
H 0.55 -1.88 0.05
H -1.09 -1.58 -0.49
H -0.51 0.82 -0.89
H 1.13 0.50 -0.35
H 0.21 -0.19 1.90
H 1.08 2.12 1.35
H -0.60 2.61 1.03